Bond strengths of Nc1cccc(Cl)n1, calculated (gas phase, 298.15 K, machine-learned potential, ±1.9 kJ/mol)

bond: radicals formed, bond dissociation enthalpy (kJ/mol)
C-Cl: Nc1ccc[c]n1 + [Cl], 391
N-H: [NH]c1cccc(Cl)n1 + [H], 399
C-N: [NH2] + Clc1ccc[c]n1, 445
C-H: Nc1c[c]cc(Cl)n1 + [H], 471
C-H: Nc1[c]ccc(Cl)n1 + [H], 477
C-H: Nc1cc[c]c(Cl)n1 + [H], 485